Calculated reaction thermochemistry (isolated molecules, 298.15 K, from a machine-learned potential, ±3 kJ/mol)

reaction: reaction enthalpy (kJ/mol) | Gibbs energy of reaction (kJ/mol)
C=CC1CCC(CN)CC1 + water, O ⇌ NCC1CCC(CCO)CC1: -30.4 | 16.8
C=CC1CCC(CN)CC1 + 1,3-butadiene, C=CC=C ⇌ NCC1CCC(C2CC=CCC2)CC1: -159.3 | -96.3
CSc1ccc(-c2ccccc2)cn1 + nitric acid, O[N+](=O)[O-] ⇌ CSc1ncc(-c2ccccc2)cc1[N+](=O)[O-] + water, O: -111.3 | -102.4
CSc1ccc(-c2ccccc2)cn1 + chlorine, ClCl ⇌ CSc1ncc(-c2ccccc2)cc1Cl + hydrogen chloride, Cl: -119.5 | -116.2
methylcyclohexane, CC1CCCCC1 + chlorine, ClCl ⇌ CC1CCCC(Cl)C1 + hydrogen chloride, Cl: -136.1 | -134.1
methylcyclohexane, CC1CCCCC1 + chlorine, ClCl ⇌ CC1CCC(Cl)CC1 + hydrogen chloride, Cl: -136.1 | -134.0